Calculated conformers (gas phase, atoms numbered as in the SMILES, hydrogens last, from a machine-learned potential, ±0.004 eV):

O=C(CCl)CCc1ccccc1:

conformer	shape	relative energy (eV)
1	O1-C2-C3-Cl4 -124°; O1-C2-C5-C6 -69°; C2-C5-C6-C7 -60°; C5-C6-C7-C8 -78°	0.000
2	O1-C2-C3-Cl4 2°; O1-C2-C5-C6 -68°; C2-C5-C6-C7 -61°; C5-C6-C7-C8 -84°	0.021
3	O1-C2-C3-Cl4 -116°; O1-C2-C5-C6 37°; C2-C5-C6-C7 69°; C5-C6-C7-C8 83°	0.027
4	O1-C2-C3-Cl4 -134°; O1-C2-C5-C6 -130°; C2-C5-C6-C7 51°; C5-C6-C7-C8 -141°	0.037
5	O1-C2-C3-Cl4 -120°; O1-C2-C5-C6 5°; C2-C5-C6-C7 -176°; C5-C6-C7-C8 -87°	0.039

Cc1ccc(C(=O)CC(C)(C)C)cc1:

conformer	shape	relative energy (eV)
1	C4-C5-C6-O7 0°; C5-C6-C8-C9 180°; C6-C8-C9-C10 62°	0.000
2	C4-C5-C6-O7 5°; C5-C6-C8-C9 97°; C6-C8-C9-C10 -58°	0.007

CCc1cc(P(C)C)ccc1C(=O)Nc1ccc(F)nn1:

conformer	shape	relative energy (eV)
1	C1-C2-C3-C4 -86°; C4-C5-P6-C7 -53°; C10-C11-C12-O13 135°; C11-C12-N14-C15 179°; C12-N14-C15-C16 -7°	0.000
2	C1-C2-C3-C4 -105°; C4-C5-P6-C7 115°; C10-C11-C12-O13 -137°; C11-C12-N14-C15 -178°; C12-N14-C15-C16 0°	0.007
3	C1-C2-C3-C4 9°; C4-C5-P6-C7 -16°; C10-C11-C12-O13 136°; C11-C12-N14-C15 178°; C12-N14-C15-C16 -4°	0.048
4	C1-C2-C3-C4 -10°; C4-C5-P6-C7 -129°; C10-C11-C12-O13 -135°; C11-C12-N14-C15 -176°; C12-N14-C15-C16 2°	0.054
5	C1-C2-C3-C4 -12°; C4-C5-P6-C7 -36°; C10-C11-C12-O13 -136°; C11-C12-N14-C15 -178°; C12-N14-C15-C16 6°	0.055